Relaxed molecules: calculated positions (Å); atoms in the order of the SMILES, hydrogens last

CC#CC[C@@H](O)OC(C)=O

atom  x (Å)   y (Å)   z (Å)
C1    -2.217  2.888   1.100
C2    -1.572  2.044   0.100
C3    -1.033  1.353   -0.729
C4    -0.395  0.497   -1.725
C5    -0.051  -0.871  -1.181
O6    0.469   -1.630  -2.213
O7    0.926   -0.665  -0.141
C8    1.279   -1.780  0.517
C9    2.261   -1.489  1.607
O10   0.851   -2.876  0.235
H11   -1.576  3.726   1.368
H12   -2.428  2.319   2.004
H13   -3.158  3.285   0.723
H14   0.524   0.952   -2.096
H15   -1.057  0.350   -2.578
H16   -0.910  -1.355  -0.717
H17   0.574   -2.523  -1.866
H18   2.445   -2.390  2.179
H19   3.189   -1.134  1.162
H20   1.878   -0.698  2.247

CC(C)(C)BCF

atom  x (Å)   y (Å)   z (Å)
C1    0.769   -0.220  -1.775
C2    0.013   -0.031  -0.460
C3    -0.670  1.348   -0.463
C4    -1.070  -1.117  -0.340
B5    0.964   -0.104  0.784
C6    0.518   0.035   2.274
F7    -0.847  0.227   2.502
H8    0.086   -0.149  -2.625
H9    1.541   0.541   -1.900
H10   1.255   -1.195  -1.815
H11   0.057   2.157   -0.555
H12   -1.342  1.414   -1.323
H13   -1.255  1.508   0.441
H14   -1.737  -1.056  -1.203
H15   -0.635  -2.118  -0.334
H16   -1.665  -0.993  0.563
H17   2.144   -0.265  0.656
H18   0.825   -0.854  2.836
H19   1.050   0.875   2.734

CN(C)CC(=O)C[C@@H]1CO1

atom  x (Å)   y (Å)   z (Å)
C1    -1.198  0.690   -2.649
N2    -0.573  0.281   -1.405
C3    0.329   -0.840  -1.631
C4    -1.585  -0.080  -0.432
C5    -1.012  -0.338  0.952
O6    -1.456  -1.221  1.650
C7    0.083   0.588   1.445
C8    1.052   -0.135  2.331
C9    2.460   0.250   2.367
O10   2.039   -0.909  1.639
H11   -0.428  0.984   -3.362
H12   -1.849  1.544   -2.471
H13   -1.796  -0.115  -3.101
H14   -0.205  -1.727  -2.005
H15   1.082   -0.554  -2.363
H16   0.840   -1.108  -0.707
H17   -2.159  -0.973  -0.717
H18   -2.288  0.753   -0.336
H19   0.597   1.040   0.599
H20   -0.408  1.390   2.005
H21   0.629   -0.642  3.189
H22   3.051   0.044   3.249
H23   2.794   1.076   1.751